Isomers of C5H9NO2, computed (isolated molecules, 298.15 K, from a machine-learned potential, ±0.8 kJ/mol)

| isomer | enthalpy above the lowest of these (kJ/mol) |
| --- | --- |
| CC(=O)/C=C/OCN | 0.0 |
| CC(=O)/C=C\OCN | 10.1 |